**Conformers of OB(O)Cc1ccsn1 (computed, isolated molecules, atoms numbered as in the SMILES, hydrogens last, from a machine-learned potential, ±0.1 kcal/mol)**

{"conformer": "1", "shape": "H10-O1-B2-O3 -1°; O1-B2-O3-H11 -180°; O1-B2-C4-C5 162°; B2-C4-C5-C6 -152°; hydrogen bond O3-H···N9 1.93 Å", "energy_above_the_lowest_kcal_per_mol": 0.00}
{"conformer": "2", "shape": "H10-O1-B2-O3 179°; O1-B2-O3-H11 179°; O1-B2-C4-C5 -20°; B2-C4-C5-C6 -147°; hydrogen bond O1-H···N9 1.94 Å", "energy_above_the_lowest_kcal_per_mol": 3.07}
{"conformer": "3", "shape": "H10-O1-B2-O3 -179°; O1-B2-O3-H11 179°; O1-B2-C4-C5 -7°; B2-C4-C5-C6 74°", "energy_above_the_lowest_kcal_per_mol": 6.11}
{"conformer": "4", "shape": "H10-O1-B2-O3 0°; O1-B2-O3-H11 2°; O1-B2-C4-C5 -156°; B2-C4-C5-C6 -73°", "energy_above_the_lowest_kcal_per_mol": 7.84}
{"conformer": "5", "shape": "H10-O1-B2-O3 -1°; O1-B2-O3-H11 -1°; O1-B2-C4-C5 -26°; B2-C4-C5-C6 77°", "energy_above_the_lowest_kcal_per_mol": 7.85}